**Interaction energies, computed (isolated molecules, molecules kept rigid in the shapes that they have in contact, zero with the same shapes far apart, from a machine-learned potential, ±0.1 kcal/mol)**

**pyridinium (c1cc[nH+]cc1) and aniline (Nc1ccccc1), H···N**

distance (Å): interaction energy (kcal/mol)
- 1.38: -12.8
- 1.58: -21.7
- 1.78: -23.7
- 1.98: -22.6
- 2.18: -20.4
- 2.48: -16.6
- 2.78: -13.4
- 3.28: -9.5
- 3.78: -7.0
- 4.78: -4.2
- 5.78: -2.7
- 7.78: -1.4

**C[C@@H]1CC(=O)N1 and acetamide (CC(N)=O), H···O**

- 1.46: -5.8
- 1.66: -14.2
- 1.86: -16.0
- 2.06: -15.1
- 2.26: -13.2
- 2.56: -10.1
- 2.86: -7.6
- 3.36: -4.8
- 3.86: -3.2
- 4.86: -1.5
- 5.86: -0.8
- 7.86: -0.4

**ClCC1=CC1 and hydrogen chloride (Cl), Cl···Cl**

- 3.33: -2.0
- 3.53: -3.5
- 3.73: -3.9
- 3.93: -3.7
- 4.13: -3.3
- 4.43: -2.6
- 4.73: -2.0
- 5.23: -1.3
- 5.73: -0.8
- 6.73: -0.4
- 7.73: -0.2
- 9.73: -0.1

**tetrahydrofuran (C1CCOC1) and dimethyl disulfide (CSSC), C···S**

- 3.48: -2.5
- 3.68: -4.5
- 3.88: -4.9
- 4.08: -4.7
- 4.28: -4.1
- 4.58: -3.2
- 4.88: -2.4
- 5.38: -1.5
- 5.88: -0.9
- 6.88: -0.4
- 7.88: -0.2
- 9.88: -0.1